**Conformers, computed (gas phase, atoms numbered as in the SMILES, hydrogens last, from a machine-learned potential, ±0.1 kcal/mol)**

**CC(=O)N[C@H]1C[C@H](Cl)[C@H](Cl)[C@H]2[C@H](N)[C@H](F)C[C@@H]21**

| conformer | shape | ΔE (kcal/mol) |
| --- | --- | --- |
| 1 | C1-C2-N4-C5 -180°; C2-N4-C5-C6 -65°; C11-C12-N13-H29 56°; N4 on C5 equatorial; Cl8 on C7 axial; Cl10 on C9 equatorial; C12 on C11 equatorial; C16 on C17 equatorial | 0.00 |
| 2 | C1-C2-N4-C5 177°; C2-N4-C5-C6 145°; C11-C12-N13-H29 54°; N4 on C5 equatorial; Cl8 on C7 axial; Cl10 on C9 equatorial; C12 on C11 equatorial; C16 on C17 equatorial | 1.06 |
| 3 | C1-C2-N4-C5 -178°; C2-N4-C5-C6 80°; C11-C12-N13-H29 55°; N4 on C5 equatorial; Cl8 on C7 axial; Cl10 on C9 equatorial; C12 on C11 equatorial; C16 on C17 equatorial | 1.57 |
| 4 | C1-C2-N4-C5 -178°; C2-N4-C5-C6 -65°; C11-C12-N13-H29 -65°; N4 on C5 equatorial; Cl8 on C7 axial; Cl10 on C9 equatorial; C12 on C11 equatorial; C16 on C17 equatorial | 2.66 |
| 5 | C1-C2-N4-C5 13°; C2-N4-C5-C6 89°; C11-C12-N13-H29 57°; N4 on C5 equatorial; Cl8 on C7 axial; Cl10 on C9 equatorial; C12 on C11 equatorial; C16 on C17 equatorial | 2.95 |

**CC(=O)N[C@H]1C[C@H](Cl)[C@H](Cl)[C@@H]2[C@@H](N)[C@@H](F)C[C@@H]21**

| conformer | shape | ΔE (kcal/mol) |
| --- | --- | --- |
| 1 | C1-C2-N4-C5 180°; C2-N4-C5-C6 134°; C11-C12-N13-H29 76° | 0.00 |
| 2 | C1-C2-N4-C5 -176°; C2-N4-C5-C6 130°; C11-C12-N13-H29 -66° | 0.67 |
| 3 | C1-C2-N4-C5 178°; C2-N4-C5-C6 -63°; C11-C12-N13-H29 -66° | 1.11 |
| 4 | C1-C2-N4-C5 12°; C2-N4-C5-C6 88°; C11-C12-N13-H29 57°; N4 on C5 equatorial; Cl8 on C7 axial; Cl10 on C9 equatorial; C12 on C11 axial; C16 on C17 equatorial | 2.49 |
| 5 | C1-C2-N4-C5 180°; C2-N4-C5-C6 128°; C11-C12-N13-H29 -174°; N4 on C5 equatorial; Cl8 on C7 axial; Cl10 on C9 equatorial; C12 on C11 axial; C16 on C17 equatorial | 2.71 |